**Calculated conformers (isolated molecules, atoms numbered as in the SMILES, hydrogens last, ±0.1 kcal/mol)**

CS[C@@H]1[C@@H](F)CCC[C@@H]1/C=N/c1ncc(N)s1

conformer,shape,energy above the lowest (kcal/mol)
1,C1-S2-C3-C4 -145°; C8-C9-C10-N11 -5°; C10-N11-C12-N13 26°; C14-C15-N16-H32 132°; S2 on C3 axial; F5 on C4 axial; C10 on C9 equatorial,0.00
2,C1-S2-C3-C4 -144°; C8-C9-C10-N11 140°; C10-N11-C12-N13 -22°; C14-C15-N16-H32 138°; S2 on C3 axial; F5 on C4 axial; C10 on C9 equatorial,0.28
3,C1-S2-C3-C4 -82°; C8-C9-C10-N11 9°; C10-N11-C12-N13 -6°; C14-C15-N16-H32 10°; S2 on C3 axial; F5 on C4 axial; C10 on C9 equatorial,0.89
4,C1-S2-C3-C4 -86°; C8-C9-C10-N11 143°; C10-N11-C12-N13 3°; C14-C15-N16-H32 -11°; S2 on C3 axial; F5 on C4 axial; C10 on C9 equatorial,1.57
5,C1-S2-C3-C4 -92°; C8-C9-C10-N11 141°; C10-N11-C12-N13 -15°; C14-C15-N16-H32 137°; S2 on C3 axial; F5 on C4 axial; C10 on C9 equatorial,1.62

CS[C@@H]1[C@@H](F)CCC[C@@H]1/C=N\c1ncc(N)s1

conformer,shape,energy above the lowest (kcal/mol)
1,C1-S2-C3-C4 -79°; C8-C9-C10-N11 91°; C10-N11-C12-N13 -30°; C14-C15-N16-H32 -9°; S2 on C3 equatorial; F5 on C4 equatorial; C10 on C9 axial,0.00
2,C1-S2-C3-C4 177°; C8-C9-C10-N11 96°; C10-N11-C12-N13 -39°; C14-C15-N16-H32 -9°; S2 on C3 equatorial; F5 on C4 equatorial; C10 on C9 axial,0.03
3,C1-S2-C3-C4 -79°; C8-C9-C10-N11 90°; C10-N11-C12-N13 -26°; C14-C15-N16-H32 145°; S2 on C3 equatorial; F5 on C4 equatorial; C10 on C9 axial,0.18
4,C1-S2-C3-C4 39°; C8-C9-C10-N11 100°; C10-N11-C12-N13 -38°; C14-C15-N16-H32 -133°; S2 on C3 equatorial; F5 on C4 equatorial; C10 on C9 axial,2.09

CS[C@@H]1[C@H](/C=N\c2ncc(N)s2)CCC[C@@H]1F

conformer,shape,energy above the lowest (kcal/mol)
1,C1-S2-C3-C4 -149°; C3-C4-C5-N6 90°; C5-N6-C7-N8 -28°; C9-C10-N11-H25 -136°; S2 on C3 axial; C5 on C4 equatorial; F17 on C16 equatorial,0.00
2,C1-S2-C3-C4 -61°; C3-C4-C5-N6 137°; C5-N6-C7-N8 45°; C9-C10-N11-H25 130°; S2 on C3 equatorial; C5 on C4 axial; F17 on C16 axial,1.84
3,C1-S2-C3-C4 -67°; C3-C4-C5-N6 115°; C5-N6-C7-N8 47°; C9-C10-N11-H25 -140°; S2 on C3 equatorial; C5 on C4 axial; F17 on C16 axial,2.93

CS[C@@H]1[C@@H](F)O[C@](Br)(C#N)N1[C@](O)(Cl)Nc1csnn1

conformer,shape,energy above the lowest (kcal/mol)
1,C1-S2-C3-C4 -134°; C7-N11-C12-O13 79°; N11-C12-O13-H26 -64°; N11-C12-N15-C16 66°; C12-N15-C16-C17 -10°,0.00
2,C1-S2-C3-C4 -92°; C7-N11-C12-O13 74°; N11-C12-O13-H26 -63°; N11-C12-N15-C16 177°; C12-N15-C16-C17 25°,1.01
3,C1-S2-C3-C4 -130°; C7-N11-C12-O13 -162°; N11-C12-O13-H26 65°; N11-C12-N15-C16 -82°; C12-N15-C16-C17 -180°; hydrogen bond O13-H···N20 1.92 Å,1.35
4,C1-S2-C3-C4 55°; C7-N11-C12-O13 -164°; N11-C12-O13-H26 -169°; N11-C12-N15-C16 -82°; C12-N15-C16-C17 17°,1.77
5,C1-S2-C3-C4 -137°; C7-N11-C12-O13 -162°; N11-C12-O13-H26 174°; N11-C12-N15-C16 175°; C12-N15-C16-C17 -142°; hydrogen bond O13-H···N20 2.03 Å,2.51